Computed forces (±0.2 kcal/mol/Å), one bond to hydrogen stretched or pressed. Atoms in the order of the SMILES, hydrogens last

molecule,bond,relaxed length (Å),length (Å),"force on H, away from its neighbour (kcal/mol/Å)",energy above the relaxed shape (kcal/mol)
CC(=O)NCOC(=O)/C=C\[C@@H]1CO1,C1–H16,1.088,1.305,-92.2,12.3
FCc1cccc(F)c1,C6–H14,1.080,1.403,-112.1,24.4